Calculated bonds broken and formed (gas phase, 298.15 K, bond dissociation enthalpies in kJ/mol, ±2 kJ/mol)

CC(C)CN(C)C(=O)CC=O + N -> NC=O + CC(=O)N(C)CC(C)C; broken C-C in CC(C)CN(C)C(=O)CC=O 334, N-H in N 449; formed C-N in NC=O 416, C-H in CC(=O)N(C)CC(C)C 414; ΔH 783 - 830 = -47 kJ/mol